# Isomers (computed, gas phase, 298.15 K)

## C10H11NO2 (±0.2 kcal/mol)

isomer: enthalpy above the lowest of these (kcal/mol)
C/C(=C/[N+](=O)[O-])Cc1ccccc1: 0.0
C/C(=C\[N+](=O)[O-])Cc1ccccc1: 0.2

## C7H9NO5 (±0.6 kcal/mol)

CC(=O)N[C@H]1C[C@@H](C(=O)O)C(=O)O1: 0.0
CC(=O)O[C@H]1C[C@H](C(N)=O)C(=O)O1: 0.2
CC(=O)NC(=O)CC(=O)CC(=O)O: 3.8
CC(=O)N[C@H]1C[C@H](C(=O)O)OC1=O: 5.2
CC(=O)O[C@H]1C[C@@H](C(N)=O)OC1=O: 8.1
COC(=O)[C@H]1C[C@@H](C(N)=O)C(=O)O1: 9.2
COC(=O)[C@H]1C[C@H](C(N)=O)OC1=O: 10.2
CC(=O)OC(=O)CCC(=O)C(N)=O: 10.8
COC(=O)C(=O)CCC(=O)C(N)=O: 27.2
CC(=O)ON1C[C@H](C(=O)O)CC1=O: 41.3
CC(=O)COC(=O)[C@H]1C[C@@H]1[N+](=O)[O-]: 109.2

## C13H23FN2OS2 (±0.3 kcal/mol)

C[C@H]([C@H]1C[C@H](F)CNCS1)[C@]12CCS[C@H]1N[C@H](O)C2: 0.0
C[C@H]([C@H]1C[C@H](F)CNCS1)[C@@]12CCS[C@@H]1N[C@@H](O)C2: 3.5
C[C@H]([C@H]1C[C@H](F)CNCS1)[C@@]12CCS[C@H]1N[C@H](O)C2: 22.5
C[C@H]([C@H]1C[C@@H](F)CNCS1)[C@]12CCS[C@@H]1N[C@H](O)C2: 23.1

## C13H12O (±0.2 kcal/mol)

C#CC/C=C/C=C/C=C/c1ccco1: 0.0
C#CC/C=C/C=C\C=C\c1ccco1: 0.6
C#CC/C=C/C=C/C=C\c1ccco1: 1.1
C#CC/C=C/C=C\C=C/c1ccco1: 2.8

## C6H9ClN2OS (±0.5 kcal/mol)

CC(C)(CO)c1nnc(Cl)s1: 0.0
CSCOc1cn(C)c(Cl)n1: 1.9

## C13H14N6OS (±0.9 kcal/mol)

C=C[C@H]1Cc2cc(NC(=O)n3cnnn3)c(CN)cc2S1: 0.0
C#C[C@H](N)Nc1ncnc([C@@H](N)C(=O)c2cc(C)cs2)n1: 9.6
CNc1cnnc2sc3nnc(N[C@H]4CCCO4)cc3c12: 18.4
CC(=O)[C@H]1NCSC[C@@H]1/N=N/c1ccc2ncnnc2c1: 32.8
C[C@H](c1ccsn1)[C@@H]1C[C@H](/N=N/c2ncnnc2C=O)C1: 62.2

## C7H13NO2 (±0.5 kcal/mol)

CC(=O)N[C@H]1CCCOC1: 0.0
COC(=O)[C@H]1CCCNC1: 3.0
N[C@H]1CCC(=O)[C@@H](CO)C1: 3.6
NC(=O)C[C@H](O)CC1CC1: 9.9
C=C(C)C[C@](N)(O)C(C)=O: 11.3
CCCC(=O)/N=C/COC: 28.0
O[C@H]1CN(C2CC2)CCO1: 38.2
COC[C@H]1N[C@@H]1CC(C)=O: 43.1

## C10H20N2O (±0.6 kcal/mol)

CC(C)(C)[C@H]1CCN(CN)C(=O)C1: 0.0
CC(C)(C)N1CC[C@H](CN)CC1=O: 5.5
CC(C)N1CC[C@H](N(C)C)CC1=O: 14.6
CC(C)(C)[C@H](N)C(=O)NCC1CC1: 20.4
CN(C)[C@H]1CCC(=O)[C@H](N(C)C)C1: 37.1